Reaction thermochemistry (calculated, isolated molecules, 298.15 K, machine-learned potential, ±0.9 kcal/mol)

| reaction | type | heat of reaction (kcal/mol) | Gibbs energy of reaction (kcal/mol) |
| --- | --- | --- | --- |
| CC(C)c1ccc(CO)c2nsnc12 + chlorine (ClCl) ⇌ CC(C)c1cc(Cl)c(CO)c2nsnc12 + hydrogen chloride (Cl) | chlorination of the aromatic ring | -28.4 | -27.9 |
| CC(C)c1ccc(N)cc1[Si](C)(C)C + nitric acid (O[N+](=O)[O-]) ⇌ CC(C)c1cc([N+](=O)[O-])c(N)cc1[Si](C)(C)C + water (O) | nitration of the aromatic ring with nitric acid | -33.2 | -31.3 |
| CC(C)c1ccc(S(=O)(=O)NC2CCCN2)cc1 + nitric acid (O[N+](=O)[O-]) ⇌ CC(C)c1ccc(S(=O)(=O)NC2CCCN2)c([N+](=O)[O-])c1 + water (O) | nitration of the aromatic ring with nitric acid | -24.1 | -22.2 |
| CC(C)c1ccc2c(c1)CCCC2 + chlorine (ClCl) ⇌ CC(C)(Cl)c1ccc2c(c1)CCCC2 + hydrogen chloride (Cl) | chlorination of a saturated carbon | -31.4 | -30.1 |
| CC(C)c1ccc2c(ccc3ncccc32)c1 + chlorine (ClCl) ⇌ CC(C)c1ccc2c(c1)cc(Cl)c1ncccc12 + hydrogen chloride (Cl) | chlorination of the aromatic ring | -27.3 | -26.8 |
| CC(C)c1ccc2noc(NC(=O)c3ncccn3)c2c1 + chlorine (ClCl) ⇌ CC(C)c1ccc2noc(NC(=O)c3ncc(Cl)cn3)c2c1 + hydrogen chloride (Cl) | chlorination of the aromatic ring | -26.8 | -26.1 |